Computed electron affinities of radicals (isolated molecules, 298.15 K, from a machine-learned potential, ±0.5 kcal/mol)

{"radical": "[NH]C1CC(=O)N(CO)C1", "anion": "[NH-]C1CC(=O)N(CO)C1", "electron_affinity_kcal_per_mol": 34.2}
{"radical": "NC1[CH]C(=O)N(CO)C1", "anion": "NC1[CH-]C(=O)N(CO)C1", "electron_affinity_kcal_per_mol": 45.9}
{"radical": "NC1CC(=O)N(C[O])C1", "anion": "NC1CC(=O)N(C[O-])C1", "electron_affinity_kcal_per_mol": 60.9}